Calculated positions (Å), relaxed molecules. Atoms in no particular order

Positions:
H1 1.388 -0.932 1.281
O2 1.757 2.605 0.219
C3 1.510 1.424 0.284
H4 2.057 0.685 -0.322
C5 -0.232 -0.844 -0.597
N6 0.616 -0.460 1.756
H7 -1.816 0.215 -1.566
H8 -1.143 -1.152 -2.499
C9 -0.418 -0.246 0.764
H10 -2.211 -1.433 -1.106
H11 0.047 1.622 1.869
C12 0.471 0.887 1.200
H13 -1.432 -0.228 1.141
O14 0.826 -1.344 -0.914
C15 -1.421 -0.800 -1.512

SMILES: CC(=O)[C@H]1N[C@H]1C=O


Positions:
O1 -3.217 0.307 0.557
H2 0.186 2.748 -2.508
C3 -0.506 2.017 -0.607
H4 3.147 0.922 -0.013
H5 4.056 0.672 -2.105
H6 -0.745 0.747 2.552
H7 -1.533 2.314 -0.776
C8 -2.685 -4.539 0.630
O9 2.630 2.153 -2.391
C10 -1.976 -3.320 1.109
H11 -3.667 -4.277 0.245
C12 2.131 1.233 -0.194
H13 4.496 2.064 -3.119
C14 1.158 0.995 0.777
C15 0.444 2.258 -1.580
C16 3.976 1.755 -2.219
F17 -2.834 -5.419 1.691
C18 -2.195 0.083 1.130
H19 4.426 2.245 -1.353
C20 -0.161 1.382 0.591
H21 -2.103 -5.048 -0.138
C22 -1.213 1.108 1.639
N23 -2.526 -2.194 0.889
C24 1.771 1.868 -1.378
O25 -1.698 -1.172 1.391
H26 1.443 0.497 1.695
H27 -1.783 2.008 1.859
H28 -1.023 -3.413 1.622

SMILES: COc1ccc(CC(=O)O/N=C/CF)cc1